Reaction enthalpies from bond strengths (computed, isolated molecules, 298.15 K, bond dissociation enthalpies in kcal/mol, ±0.5 kcal/mol)

ON1CCC(Cl)CC1 + F -> FN1CCC(Cl)CC1 + O; broken N-O in ON1CCC(Cl)CC1 63.4, F-H in F 136.3; formed N-F in FN1CCC(Cl)CC1 71.9, O-H in O 118.6; ΔH 199.7 - 190.5 = 9.2 kcal/mol